Bonds broken and formed (calculated, isolated molecules, 298.15 K, bond dissociation enthalpies in kJ/mol, ±2 kJ/mol):

CC(C)(C)C1CC(N)C(=O)O1 + hydrogen chloride (Cl) -> CC(C)(C)C1CC(Cl)C(=O)O1 + ammonia (N): ΔH 5 kJ/mol
  broken: C-N in CC(C)(C)C1CC(N)C(=O)O1 341, Cl-H in hydrogen chloride (Cl) 431
  formed: C-Cl in CC(C)(C)C1CC(Cl)C(=O)O1 318, N-H in ammonia (N) 449